**Electron affinities of radicals (computed, gas phase, 298.15 K, ±2 kJ/mol)**

radical: anion, electron affinity (kJ/mol)
[CH2]C(=O)Nc1cnc(C2CC2)nc1: [CH2-]C(=O)Nc1cnc(C2CC2)nc1, 203.6
CC(=O)[N]c1cnc(C2CC2)nc1: CC(=O)[N-]c1cnc(C2CC2)nc1, 292.8